Geometry (calculated, isolated molecules, Å, at the energy minimum)

CN(C)c1cccc(CCC(F)(F)F)c1, C11H14F3N:

29
CN(C)c1cccc(CCC(F)(F)F)c1
C -1.4756 0.0948 -2.7582
N -0.6069 1.1925 -2.3895
C -1.0344 2.5076 -2.8190
C 0.0739 1.0991 -1.1832
C 0.6635 2.2287 -0.5904
C 1.3860 2.1092 0.5881
C 1.5347 0.8807 1.2192
C 0.9428 -0.2474 0.6579
C 1.0346 -1.5811 1.3502
C -0.1048 -1.7519 2.3533
C -0.0626 -3.0784 3.0562
F -1.0694 -3.2046 3.9300
F 1.0763 -3.2476 3.7422
F -0.1571 -4.1044 2.1981
C 0.2181 -0.1335 -0.5246
H -1.9512 0.3301 -3.7058
H -0.9023 -0.8201 -2.8963
H -2.2565 -0.0963 -2.0121
H -0.1761 3.1537 -2.9918
H -1.5662 2.4103 -3.7611
H -1.6944 2.9965 -2.0923
H 0.5695 3.2005 -1.0476
H 1.8375 2.9931 1.0170
H 2.1019 0.7980 2.1368
H 1.9885 -1.6617 1.8713
H 0.9932 -2.3856 0.6161
H -1.0706 -1.6788 1.8546
H -0.0635 -0.9769 3.1176
H -0.2289 -1.0265 -0.9366

Rotational constants (GHz): 1.216, 0.244, 0.217

C=C/C=C(\C(=O)O)C(=O)COC, C8H10O4:

22
C=C/C=C(\C(=O)O)C(=O)COC
C -3.0426 -0.4132 -1.5556
C -1.9181 -1.0584 -1.2099
C -1.0111 -0.4476 -0.2630
C 0.1594 -0.9341 0.2232
C 0.7164 -2.2595 -0.2330
O 0.3532 -2.7980 -1.2470
O 1.6427 -2.8115 0.5471
C 0.8561 -0.1610 1.2717
O 1.7124 -0.6659 1.9902
C 0.5112 1.3068 1.5283
O 0.3207 2.0899 0.3809
C 1.5169 2.2380 -0.3624
H -3.7429 -0.8406 -2.2577
H -3.2780 0.5598 -1.1437
H -1.6665 -2.0197 -1.6268
H -1.3348 0.5166 0.1078
H 1.8354 -2.1987 1.2872
H -0.4150 1.3486 2.1032
H 1.3215 1.6941 2.1520
H 1.2894 2.8870 -1.2017
H 2.3002 2.6916 0.2501
H 1.8734 1.2760 -0.7408

Rotational constants (GHz): 0.981, 0.822, 0.521

CC(C)c1cc2cccc(S(C)(=O)=O)c2[nH]1, C12H15NO2S:

31
CC(C)c1cc2cccc(S(C)(=O)=O)c2[nH]1
C -0.2057 3.7200 -1.3025
C 0.5603 2.7217 -0.4465
C 0.7648 3.2683 0.9683
C -0.1308 1.3955 -0.4082
C -1.3570 1.0066 -0.8786
C -1.5308 -0.3733 -0.5319
C -2.5538 -1.3077 -0.7134
C -2.4023 -2.5938 -0.2135
C -1.2343 -2.9753 0.4564
C -0.1991 -2.0665 0.6347
S 1.2981 -2.5662 1.3887
C 2.2530 -3.1855 0.0368
O 1.0432 -3.6582 2.2776
O 1.9625 -1.3806 1.8677
C -0.3538 -0.7658 0.1488
N 0.4790 0.3147 0.2001
H -1.1919 3.9103 -0.8777
H 0.3296 4.6674 -1.3423
H -0.3359 3.3559 -2.3205
H 1.5460 2.5654 -0.8966
H -0.2001 3.4403 1.4454
H 1.3057 4.2133 0.9334
H 1.3307 2.5794 1.5944
H -2.0541 1.6294 -1.4108
H -3.4623 -1.0290 -1.2297
H -3.1961 -3.3156 -0.3388
H -1.1258 -3.9742 0.8549
H 2.3682 -2.3990 -0.7044
H 3.2183 -3.4686 0.4513
H 1.7449 -4.0493 -0.3816
H 1.3294 0.3204 0.7386

Rotational constants (GHz): 0.799, 0.338, 0.258

CC(=O)C[C@@H](O)CC(F)(F)F, C6H9F3O2:

20
CC(=O)C[C@@H](O)CC(F)(F)F
C 2.8839 -0.5953 -0.9679
C 1.4315 -0.9650 -0.8533
O 0.9625 -1.9078 -1.4606
C 0.5860 -0.1028 0.0577
C -0.8907 -0.4656 0.0084
O -1.0919 -1.8099 0.4039
C -1.7525 0.3471 0.9630
C -1.8558 1.8130 0.6494
F -0.7064 2.4740 0.8689
F -2.1890 2.0340 -0.6296
F -2.7867 2.4005 1.4083
H 3.3985 -1.3007 -1.6122
H 2.9754 0.4129 -1.3720
H 3.3426 -0.5875 0.0209
H 0.7486 0.9407 -0.2180
H 0.9647 -0.2148 1.0780
H -1.2541 -0.3193 -1.0129
H -0.6209 -2.3436 -0.2458
H -2.7619 -0.0580 0.9305
H -1.3838 0.2478 1.9833

Rotational constants (GHz): 2.017, 0.563, 0.497

CC(=O)Nc1nc(C(C)=O)c[nH]1, C7H9N3O2:

21
CC(=O)Nc1nc(C(C)=O)c[nH]1
C 3.9070 -0.8885 0.6466
C 2.4296 -1.1581 0.7261
O 1.9784 -2.1641 1.2496
N 1.6260 -0.2029 0.1737
C 0.2389 -0.2505 0.1422
N -0.5038 0.6833 -0.3865
C -1.8001 0.2299 -0.1989
C -2.9848 0.9791 -0.6497
C -2.7379 2.2885 -1.3450
O -4.1027 0.5391 -0.4578
C -1.7974 -0.9791 0.4457
N -0.4775 -1.2776 0.6600
H 4.1452 0.0477 0.1482
H 4.3074 -0.8726 1.6573
H 4.3775 -1.7117 0.1144
H 2.0287 0.6155 -0.2472
H -2.1075 2.1305 -2.2190
H -2.1915 2.9602 -0.6839
H -3.6882 2.7260 -1.6326
H -2.6012 -1.6203 0.7536
H -0.0461 -2.0746 1.1034

Rotational constants (GHz): 3.063, 0.438, 0.385

C=Cc1cnc(C(C)C)nc1, C9H12N2:

23
C=Cc1cnc(C(C)C)nc1
C -1.6833 1.3489 3.7097
C -0.7241 1.7719 2.8817
C -0.3313 1.1199 1.6306
C 0.4210 1.7948 0.6754
N 0.7873 1.2546 -0.4872
C 0.3983 -0.0036 -0.7087
C 0.7861 -0.6394 -2.0158
C 1.7177 -1.8244 -1.7717
C -0.4556 -1.0772 -2.7880
N -0.3036 -0.7595 0.1493
C -0.6532 -0.1977 1.2992
H -1.9066 1.8894 4.6168
H -2.2715 0.4655 3.5040
H -0.1855 2.6811 3.1233
H 0.7379 2.8166 0.8525
H 1.3160 0.1259 -2.5822
H 1.2101 -2.5821 -1.1761
H 2.0155 -2.2705 -2.7201
H 2.6181 -1.5160 -1.2411
H -1.1119 -0.2324 -2.9953
H -0.1672 -1.5268 -3.7376
H -1.0147 -1.8129 -2.2115
H -1.1995 -0.8259 1.9926

Rotational constants (GHz): 3.046, 0.589, 0.552